Enthalpies of homolysis (computed, isolated molecules, 298.15 K, some bonds left out, ±0.02 eV)

CNC(=O)C(CC=O)OC:

bond	radicals formed	enthalpy of homolysis (eV)
C-C	CNC(=O)[CH]OC + [CH2]C=O	3.220
C-O	CNC(=O)[CH]CC=O + C[O] (methoxy radical)	3.558
C-O	CNC(=O)C([O])CC=O + [CH3] (methyl radical)	3.620
C-C	[CH2]C(OC)C(=O)NC + [CH]=O (formyl radical)	3.687
C-C	CN[C]=O + CO[CH]CC=O	3.690
C-H	CNC(=O)[C](CC=O)OC + [H] (hydrogen atom)	3.846
C-H	CNC(=O)C(C[C]=O)OC + [H] (hydrogen atom)	3.913
C-H	CNC(=O)C([CH]C=O)OC + [H] (hydrogen atom)	4.037
C-H	[CH2]NC(=O)C(CC=O)OC + [H] (hydrogen atom)	4.084
C-H	[CH2]OC(CC=O)C(=O)NC + [H] (hydrogen atom)	4.208
C-N	[CH3] (methyl radical) + COC(CC=O)C([NH])=O	4.302
C-N	C[NH] + COC([C]=O)CC=O	4.324
N-H	C[N]C(=O)C(CC=O)OC + [H] (hydrogen atom)	4.807

NCCC(=O)C(O)c1ccc(N)cc1:

bond	radicals formed	enthalpy of homolysis (eV)
C-C	NCC[C]=O + Nc1ccc([CH]O)cc1	3.106
C-H	NCCC(=O)[C](O)c1ccc(N)cc1 + [H] (hydrogen atom)	3.231
C-C	[CH2]N + [CH2]C(=O)C(O)c1ccc(N)cc1	3.389
C-O	NCCC(=O)[CH]c1ccc(N)cc1 + [OH] (hydroxyl radical)	3.502
C-C	NCCC(=O)[CH]O + Nc1cc[c]cc1	3.745
C-N	[NH2] (amino radical) + [CH2]CC(=O)C(O)c1ccc(N)cc1	3.766
C-C	[CH2]CN + Nc1ccc(C(O)[C]=O)cc1	3.891
N-H	[NH]c1ccc(C(O)C(=O)CCN)cc1 + [H] (hydrogen atom)	3.949
C-H	NC[CH]C(=O)C(O)c1ccc(N)cc1 + [H] (hydrogen atom)	4.034
C-H	N[CH]CC(=O)C(O)c1ccc(N)cc1 + [H] (hydrogen atom)	4.069
N-H	[NH]CCC(=O)C(O)c1ccc(N)cc1 + [H] (hydrogen atom)	4.367
C-N	NCCC(=O)C(O)c1cc[c]cc1 + [NH2] (amino radical)	4.535
O-H	NCCC(=O)C([O])c1ccc(N)cc1 + [H] (hydrogen atom)	4.677
C-H	NCCC(=O)C(O)c1[c]cc(N)cc1 + [H] (hydrogen atom)	4.888
C-H	NCCC(=O)C(O)c1c[c]c(N)cc1 + [H] (hydrogen atom)	4.906

CCc1nc(C#N)co1:

bond	radicals formed	enthalpy of homolysis (eV)
C-C	[CH3] (methyl radical) + [CH2]c1nc(C#N)co1	3.442
C-H	C[CH]c1nc(C#N)co1 + [H] (hydrogen atom)	3.796
C-H	[CH2]Cc1nc(C#N)co1 + [H] (hydrogen atom)	4.460
C-C	[CH2]C (ethyl radical) + N#Cc1co[c]n1	4.965
C-H	CCc1nc(C#N)[c]o1 + [H] (hydrogen atom)	5.304
C-C	CCc1n[c]co1 + [C]#N	5.962

COOc1cccc(CCc2ccccc2)c1:

bond	radicals formed	enthalpy of homolysis (eV)
O-O	C[O] (methoxy radical) + [O]c1cccc(CCc2ccccc2)c1	0.797
C-C	[CH2]c1cccc(OOC)c1 + [CH2]c1ccccc1 (benzyl radical)	2.929
C-O	[CH3] (methyl radical) + [O]Oc1cccc(CCc2ccccc2)c1	2.994
C-O	CO[O] + [c]1cccc(CCc2ccccc2)c1	3.643
C-H	COOc1cccc(C[CH]c2ccccc2)c1 + [H] (hydrogen atom)	3.919
C-H	COOc1cccc([CH]Cc2ccccc2)c1 + [H] (hydrogen atom)	3.924
C-C	[CH2]Cc1cccc(OOC)c1 + [c]1ccccc1 (phenyl radical)	4.558
C-C	COOc1c[c]ccc1 + [CH2]Cc1ccccc1	4.573
C-H	COOc1cccc(CCc2[c]cccc2)c1 + [H] (hydrogen atom)	4.876
C-H	COOc1cccc(CCc2c[c]ccc2)c1 + [H] (hydrogen atom)	4.878
C-H	COOc1c[c]cc(CCc2ccccc2)c1 + [H] (hydrogen atom)	4.881
C-H	COOc1cccc(CCc2cc[c]cc2)c1 + [H] (hydrogen atom)	4.892
C-H	COOc1cc[c]c(CCc2ccccc2)c1 + [H] (hydrogen atom)	4.922
C-H	COOc1[c]c(CCc2ccccc2)ccc1 + [H] (hydrogen atom)	4.954
C-H	COOc1[c]ccc(CCc2ccccc2)c1 + [H] (hydrogen atom)	4.984